## Calculated conformers (gas phase, atoms numbered as in the SMILES, hydrogens last, machine-learned potential, ±0.1 kcal/mol)

### COC(=O)[C@@H]1[C@@H](C(F)F)C[C@@H](Cl)C[C@H]1S(N)(=O)=O

conformer: shape | energy above the lowest (kcal/mol)
1: C1-O2-C3-O4 8°; O2-C3-C5-C6 -134°; C5-C6-C7-F8 180°; C13-C14-S15-N16 74°; C14-S15-N16-H31 -131°; C3 on C5 equatorial; C7 on C6 equatorial; Cl12 on C11 equatorial; S15 on C14 equatorial | 0.00
2: C1-O2-C3-O4 -8°; O2-C3-C5-C6 51°; C5-C6-C7-F8 -178°; C13-C14-S15-N16 78°; C14-S15-N16-H31 -135°; C3 on C5 equatorial; C7 on C6 equatorial; Cl12 on C11 equatorial; S15 on C14 equatorial | 0.12
3: C1-O2-C3-O4 -4°; O2-C3-C5-C6 55°; C5-C6-C7-F8 179°; C13-C14-S15-N16 80°; C14-S15-N16-H31 94°; C3 on C5 equatorial; C7 on C6 equatorial; Cl12 on C11 equatorial; S15 on C14 equatorial | 0.82
4: C1-O2-C3-O4 3°; O2-C3-C5-C6 -122°; C5-C6-C7-F8 -177°; C13-C14-S15-N16 -174°; C14-S15-N16-H31 -120°; C3 on C5 equatorial; C7 on C6 equatorial; Cl12 on C11 equatorial; S15 on C14 equatorial | 1.35
5: C1-O2-C3-O4 3°; O2-C3-C5-C6 -117°; C5-C6-C7-F8 -63°; C13-C14-S15-N16 -61°; C14-S15-N16-H31 118°; C3 on C5 equatorial; C7 on C6 equatorial; Cl12 on C11 equatorial; S15 on C14 equatorial | 1.62

### COC(=O)[C@@H]1[C@@H](C(F)F)C[C@H](Cl)C[C@@H]1S(N)(=O)=O

1: C1-O2-C3-O4 2°; O2-C3-C5-C6 -74°; C5-C6-C7-F8 60°; C13-C14-S15-N16 -35°; C14-S15-N16-H31 -54°; C3 on C5 axial; C7 on C6 axial; Cl12 on C11 equatorial; S15 on C14 equatorial; hydrogen bond N16-H···O4 2.07 Å | 0.00
2: C1-O2-C3-O4 -7°; O2-C3-C5-C6 52°; C5-C6-C7-F8 65°; C13-C14-S15-N16 -174°; C14-S15-N16-H31 -136°; C3 on C5 axial; C7 on C6 axial; Cl12 on C11 equatorial; S15 on C14 equatorial | 0.46
3: C1-O2-C3-O4 7°; O2-C3-C5-C6 -137°; C5-C6-C7-F8 -58°; C13-C14-S15-N16 -177°; C14-S15-N16-H31 -132°; C3 on C5 axial; C7 on C6 axial; Cl12 on C11 equatorial; S15 on C14 equatorial | 0.75
4: C1-O2-C3-O4 -2°; O2-C3-C5-C6 46°; C5-C6-C7-F8 63°; C13-C14-S15-N16 -62°; C14-S15-N16-H31 126°; C3 on C5 axial; C7 on C6 axial; Cl12 on C11 equatorial; S15 on C14 equatorial | 2.38
5: C1-O2-C3-O4 -7°; O2-C3-C5-C6 64°; C5-C6-C7-F8 62°; C13-C14-S15-N16 60°; C14-S15-N16-H31 115°; C3 on C5 axial; C7 on C6 axial; Cl12 on C11 equatorial; S15 on C14 equatorial | 3.19

### COC(=O)[C@@H]1[C@H](C(F)F)C[C@@H](Cl)C[C@@H]1S(N)(=O)=O

1: C1-O2-C3-O4 7°; O2-C3-C5-C6 -137°; C5-C6-C7-F8 53°; C13-C14-S15-N16 -177°; C14-S15-N16-H31 -131°; C3 on C5 axial; C7 on C6 equatorial; Cl12 on C11 axial; S15 on C14 equatorial | 0.00
2: C1-O2-C3-O4 7°; O2-C3-C5-C6 -137°; C5-C6-C7-F8 55°; C13-C14-S15-N16 62°; C14-S15-N16-H31 -120°; C3 on C5 axial; C7 on C6 equatorial; Cl12 on C11 axial; S15 on C14 equatorial | 1.09
3: C1-O2-C3-O4 4°; O2-C3-C5-C6 -128°; C5-C6-C7-F8 56°; C13-C14-S15-N16 -179°; C14-S15-N16-H31 106°; C3 on C5 axial; C7 on C6 equatorial; Cl12 on C11 axial; S15 on C14 equatorial | 1.10
4: C1-O2-C3-O4 -3°; O2-C3-C5-C6 54°; C5-C6-C7-F8 54°; C13-C14-S15-N16 -173°; C14-S15-N16-H31 93°; C3 on C5 axial; C7 on C6 equatorial; Cl12 on C11 axial; S15 on C14 equatorial | 1.75
5: C1-O2-C3-O4 2°; O2-C3-C5-C6 -118°; C5-C6-C7-F8 172°; C13-C14-S15-N16 60°; C14-S15-N16-H31 115°; C3 on C5 axial; C7 on C6 equatorial; Cl12 on C11 axial; S15 on C14 equatorial | 1.98

### COC[C@@H]1CCC=C1O

1: C1-O2-C3-C4 -179°; O2-C3-C4-C5 -180°; C7-C8-O9-H21 -173°; hydrogen bond O9-H···O2 1.93 Å | 0.00
2: C1-O2-C3-C4 85°; O2-C3-C4-C5 177°; C7-C8-O9-H21 -169°; hydrogen bond O9-H···O2 1.92 Å | 1.32
3: C1-O2-C3-C4 180°; O2-C3-C4-C5 -62°; C7-C8-O9-H21 0° | 3.09
4: C1-O2-C3-C4 -179°; O2-C3-C4-C5 -68°; C7-C8-O9-H21 0° | 3.13